Isomers, computed (isolated molecules, 298.15 K)

C14H15N3O2S2 (±1.3 kJ/mol)

| isomer | ΔH relative to the lowest isomer listed (kJ/mol) |
| --- | --- |
| Oc1cc(/C=C\[C@H]2CCCOC2)nnc1Sc1nccs1 | 5.6 |
| Oc1cc(/C=C/[C@H]2CCCOC2)nnc1Sc1nccs1 | 0.0 |

C16H27N3OSi (±1.3 kJ/mol)

| isomer | ΔH relative to the lowest isomer listed (kJ/mol) |
| --- | --- |
| Cc1c(C=O)cnc([Si](C)(C)C)c1NC[C@H]1N[C@@H]1C(C)C | 4.4 |
| Cc1c(C=O)cnc([Si](C)(C)C)c1NC[C@H]1N[C@H]1C(C)C | 0.0 |

C5H12O4S (±0.8 kJ/mol)

| isomer | ΔH relative to the lowest isomer listed (kJ/mol) |
| --- | --- |
| CO[C@](O)(CCO)[S@@](C)=O | 6.7 |
| CO[C@](O)(CCO)[S@](C)=O | 0.0 |

C9H11NOS (±2 kJ/mol)

| isomer | ΔH relative to the lowest isomer listed (kJ/mol) |
| --- | --- |
| CS[C@H]1N[C@@H]1Oc1ccccc1 | 204.3 |
| C[S@](=O)C/N=C/c1ccccc1 | 165.2 |
| CSC/N=C/Oc1ccccc1 | 136.2 |
| Nc1ccc(C(=S)CCO)cc1 | 86.7 |
| CSc1cccc(C(=O)CN)c1 | 64.4 |
| NCCC(=O)c1cccc(S)c1 | 56.5 |
| CC(=O)N[C@H](S)c1ccccc1 | 3.3 |
| CCC(=O)Nc1cccc(S)c1 | 0.0 |

C5H4N2O3 (±0.8 kJ/mol)

| isomer | ΔH relative to the lowest isomer listed (kJ/mol) |
| --- | --- |
| C#C/C=N\C(=O)C[N+](=O)[O-] | 2.3 |
| C#C/C=N/C(=O)C[N+](=O)[O-] | 0.0 |

C9H10N2O3S2 (±3 kJ/mol)

| isomer | ΔH relative to the lowest isomer listed (kJ/mol) |
| --- | --- |
| NC(=O)CSSCc1ccc([N+](=O)[O-])cc1 | 162.2 |
| O=S(=O)(Nc1ccncc1)[C@H]1C[C@@H]2S[C@@H]2O1 | 113.4 |
| NC(=O)c1c(S(=O)(=O)C2CC2)ccnc1S | 69.1 |
| NS(=O)(=O)c1ccc(CCO)c2cnsc12 | 0.0 |

C12H8N4O2 (±3 kJ/mol)

| isomer | ΔH relative to the lowest isomer listed (kJ/mol) |
| --- | --- |
| Oc1cccc(/N=N/c2ncnc3cocc23)c1 | 181.4 |
| O=C(Nc1ccc2ccccc2c1)c1nnon1 | 134.5 |
| O=C(Oc1ccc2ccccc2n1)c1c[nH]nn1 | 0.0 |

C9H15NO2 (±0.9 kJ/mol)

| isomer | ΔH relative to the lowest isomer listed (kJ/mol) |
| --- | --- |
| C=C[C@H]1CCC[C@@H](C(=O)OC)N1 | 1.1 |
| C=C[C@H]1CCC[C@H](C(=O)OC)N1 | 0.0 |